Bond strengths (computed, isolated molecules, 298.15 K, some bonds left out, machine-learned potential, ±0.5 kcal/mol)

**COCC(=S)CC#N**

| bond | radicals formed | bond dissociation enthalpy (kcal/mol) |
| --- | --- | --- |
| C-O | C[O] + [CH2]C(=S)CC#N | 66.0 |
| C-H | CO[CH]C(=S)CC#N + [H] | 72.0 |
| C-C | COC[C]=S + [CH2]C#N | 75.4 |
| C-H | COCC(=S)[CH]C#N + [H] | 81.4 |
| C-C | [CH2]OC + N#CC[C]=S | 83.1 |
| C-O | [CH3] + N#CCC(=S)C[O] | 84.6 |
| C-H | [CH2]OCC(=S)CC#N + [H] | 97.3 |
| C-C | [CH2]C(=S)COC + [C]#N | 99.4 |

**COCC(=S)COC(F)(F)F**

| bond | radicals formed | bond dissociation enthalpy (kcal/mol) |
| --- | --- | --- |
| C-O | C[O] + [CH2]C(=S)COC(F)(F)F | 64.4 |
| C-H | CO[CH]C(=S)COC(F)(F)F + [H] | 71.8 |
| C-O | [CH2]C(=S)COC + [O]C(F)(F)F | 76.3 |
| C-H | COCC(=S)[CH]OC(F)(F)F + [H] | 78.0 |
| C-C | [CH2]OC + FC(F)(F)OC[C]=S | 79.7 |
| C-C | COC[C]=S + [CH2]OC(F)(F)F | 81.7 |
| C-O | [CH3] + [O]CC(=S)COC(F)(F)F | 84.0 |
| C-H | [CH2]OCC(=S)COC(F)(F)F + [H] | 96.8 |
| C-O | COCC(=S)C[O] + F[C](F)F | 103.1 |
| C-F | COCC(=S)CO[C](F)F + [F] | 128.3 |

**COCC(C)=S**

| bond | radicals formed | bond dissociation enthalpy (kcal/mol) |
| --- | --- | --- |
| C-O | C[O] + [CH2]C(C)=S | 66.8 |
| C-H | CO[CH]C(C)=S + [H] | 72.6 |
| C-C | [CH2]OC + C[C]=S | 79.8 |
| C-H | [CH2]C(=S)COC + [H] | 82.7 |
| C-O | [CH3] + CC(=S)C[O] | 83.1 |
| C-C | COC[C]=S + [CH3] | 84.6 |
| C-H | [CH2]OCC(C)=S + [H] | 96.4 |

**COCCC(=S)C(F)(F)F**

| bond | radicals formed | bond dissociation enthalpy (kcal/mol) |
| --- | --- | --- |
| C-C | [CH2]OC + [CH2]C(=S)C(F)(F)F | 65.8 |
| C-H | COC[CH]C(=S)C(F)(F)F + [H] | 80.6 |
| C-O | [CH3] + [O]CCC(=S)C(F)(F)F | 84.0 |
| C-O | C[O] + [CH2]CC(=S)C(F)(F)F | 85.6 |
| C-C | COCC[C]=S + F[C](F)F | 86.0 |
| C-C | [CH2]COC + FC(F)(F)[C]=S | 87.4 |
| C-H | [CH2]OCCC(=S)C(F)(F)F + [H] | 96.9 |
| C-F | COCCC(=S)[C](F)F + [F] | 103.2 |

**COCCC(=S)Cl**

| bond | radicals formed | bond dissociation enthalpy (kcal/mol) |
| --- | --- | --- |
| C-C | [CH2]OC + [CH2]C(=S)Cl | 70.9 |
| C-Cl | COCC[C]=S + [Cl] | 79.7 |
| C-H | COC[CH]C(=S)Cl + [H] | 83.0 |
| C-O | [CH3] + [O]CCC(=S)Cl | 84.5 |
| C-O | C[O] + [CH2]CC(=S)Cl | 86.1 |
| C-C | [CH2]COC + S=[C]Cl | 86.7 |
| C-H | CO[CH]CC(=S)Cl + [H] | 94.5 |
| C-H | [CH2]OCCC(=S)Cl + [H] | 96.7 |

**COCCC(=S)Oc1ccccc1**

| bond | radicals formed | bond dissociation enthalpy (kcal/mol) |
| --- | --- | --- |
| C-O | COCC[C]=S + [O]c1ccccc1 | 72.0 |
| C-O | COCCC([O])=S + [c]1ccccc1 | 75.4 |
| C-C | [CH2]OC + [CH2]C(=S)Oc1ccccc1 | 75.6 |
| C-O | [CH3] + [O]CCC(=S)Oc1ccccc1 | 84.5 |
| C-O | C[O] + [CH2]CC(=S)Oc1ccccc1 | 86.6 |
| C-H | COC[CH]C(=S)Oc1ccccc1 + [H] | 88.0 |
| C-C | [CH2]COC + S=[C]Oc1ccccc1 | 89.8 |
| C-H | CO[CH]CC(=S)Oc1ccccc1 + [H] | 95.4 |
| C-H | [CH2]OCCC(=S)Oc1ccccc1 + [H] | 96.5 |
| C-H | COCCC(=S)Oc1[c]cccc1 + [H] | 110.6 |
| C-H | COCCC(=S)Oc1c[c]ccc1 + [H] | 112.9 |
| C-H | COCCC(=S)Oc1cc[c]cc1 + [H] | 113.3 |

**COCCC(=S)[N+](=O)[O-]**

| bond | radicals formed | bond dissociation enthalpy (kcal/mol) |
| --- | --- | --- |
| C-N | COCC[C]=S + O=[N+][O-] | 49.5 |
| C-C | [CH2]OC + [CH2]C(=S)[N+](=O)[O-] | 68.4 |
| C-H | COC[CH]C(=S)[N+](=O)[O-] + [H] | 81.5 |
| C-O | [CH3] + [O]CCC(=S)[N+](=O)[O-] | 85.2 |
| C-O | C[O] + [CH2]CC(=S)[N+](=O)[O-] | 86.5 |
| C-C | [CH2]COC + O=[N+]([O-])[C]=S | 90.3 |
| C-H | CO[CH]CC(=S)[N+](=O)[O-] + [H] | 93.6 |
| C-H | [CH2]OCCC(=S)[N+](=O)[O-] + [H] | 97.3 |

**COCCC(N)=S**

| bond | radicals formed | bond dissociation enthalpy (kcal/mol) |
| --- | --- | --- |
| C-C | [CH2]OC + [CH2]C(N)=S | 79.4 |
| C-O | [CH3] + NC(=S)CC[O] | 84.6 |
| C-C | [CH2]COC + N[C]=S | 87.8 |
| C-O | C[O] + [CH2]CC(N)=S | 88.3 |
| C-H | COC[CH]C(N)=S + [H] | 90.8 |
| C-H | CO[CH]CC(N)=S + [H] | 95.4 |
| N-H | COCCC([NH])=S + [H] | 97.0 |
| C-H | [CH2]OCCC(N)=S + [H] | 97.1 |
| C-N | COCC[C]=S + [NH2] | 101.0 |